# Computed geometry (gas phase, Å, at the energy minimum)

23
C8H10F2O3
C 1.9368 -2.3905 1.5582
H 2.2657 -1.4644 2.0230
C -0.8646 1.3797 -0.8915
F 0.5360 -4.2395 1.9228
F 1.4540 -3.2598 3.6514
H -0.0933 1.6955 -0.1884
H -0.6865 4.2153 -0.5406
C -1.6075 3.8257 -0.9758
O 1.4323 -2.1472 0.2493
H 0.5286 -1.6453 -1.9623
C 0.8922 -3.0367 2.4356
H -2.0363 4.5656 -1.6436
H -0.0053 -2.4377 2.5670
C 0.6599 -1.0442 0.1234
H -1.7086 1.1009 -0.2523
C 0.2470 -0.8611 -1.2757
O 0.3743 -0.3339 1.0594
H -0.6778 0.2664 -2.7615
H 2.7680 -3.0792 1.4382
C -1.3020 2.5625 -1.7351
H -2.2894 3.6188 -0.1513
O -1.3989 2.4972 -2.9399
C -0.4246 0.2119 -1.7102
SMILES: CC(=O)C/C=C\C(=O)OCC(F)F

30
C11H10N8O
H -0.9083 2.5139 1.6502
H 1.5769 5.0331 1.2116
C -0.4962 -0.5182 0.1631
C -1.0762 0.4872 0.9590
N 1.4567 3.1116 0.4657
H -0.0497 4.5909 0.6672
N -2.9032 -0.9868 1.5447
C -0.4283 -4.8377 -1.4223
C 2.4072 3.4644 -0.5738
O -0.0308 -6.6769 -2.3363
N -1.0191 -3.9097 -0.5619
H -2.7613 0.9256 2.2510
N 0.8057 -5.6927 -2.9195
H 3.1527 4.1340 -0.1504
H 0.5992 3.9406 2.1853
H -2.8667 -2.8931 0.7160
N 0.5577 -4.6035 -2.3657
H 1.1711 -0.9235 -1.1585
C -1.1543 -1.7726 0.0987
C -2.3370 -1.9548 0.7824
N 1.2881 0.9781 -0.4239
C 0.7017 -0.1896 -0.5168
H 2.8939 2.5704 -0.9415
N -0.5611 -2.7530 -0.7281
C 0.8549 4.2228 1.1652
C -2.2918 0.1720 1.6280
H 1.9173 3.9699 -1.4127
C -0.4519 1.7406 1.0527
N -0.7886 -6.0884 -1.3979
C 0.7414 1.9455 0.3685
SMILES: CN(C)c1cc2cncc(/N=N/c3nnon3)c2cn1

20
C8H10O2
H 2.1178 -2.0604 -1.8181
C 0.9612 -1.1843 0.4884
C -1.3454 4.2230 1.1776
C 0.2612 -1.9118 -0.6118
H -1.4345 5.2629 0.9857
O 0.0423 -0.3520 1.2292
H -2.0656 1.1145 1.4700
H 1.7626 -0.5623 0.0943
H -0.5166 -2.5899 -0.2894
H -0.8868 1.4433 2.7134
C -1.1178 1.6191 1.6630
H 1.3611 -1.8727 1.2288
H -0.8454 -1.4438 -2.4763
H 0.4330 -0.2215 -2.0275
H 0.8499 -3.2922 -2.2493
C 1.0735 -2.3355 -1.8043
C -0.0612 0.9249 0.8272
C -1.2341 3.0438 1.3897
C 0.0643 -1.2314 -1.9367
O 0.5807 1.4263 -0.0538
SMILES: C#CCC(=O)OCC1CC1

43
C17H21N3O2
C -0.1175 -1.1251 -0.0080
H 0.4386 2.9348 -0.1437
C 1.8872 1.3720 -0.5684
H 3.0599 1.9998 -3.4518
C -0.9126 -1.1507 1.3056
H 1.2402 -1.2506 3.0334
H -3.0139 1.9013 0.1826
H 2.9429 -1.9443 1.3693
C -0.5372 0.2573 -3.3323
H -0.7360 -0.2366 1.8742
H 1.8591 -1.1878 -0.7865
N -0.0988 -0.4570 -2.3010
H -0.0511 0.0783 -4.2826
C -0.4101 -2.3058 2.1578
C 1.5641 2.9613 -2.1003
N -2.3297 -1.3096 0.9832
C 1.9369 0.4006 0.5668
C -1.6934 0.7015 -0.9668
C -3.0877 -0.0641 1.0252
H -2.7533 -1.9856 1.6036
H -3.3140 0.2598 2.0503
C -2.3250 1.0707 0.3438
H -1.5463 1.4405 1.0129
O 1.2255 0.9312 1.6788
H -4.0371 -0.2275 0.5129
H -0.5972 -3.2457 1.6265
C 1.8819 -2.0832 1.1519
H 1.4291 -2.9987 3.0468
C 1.0793 -2.1567 2.4475
H 1.6176 1.7821 1.8912
H -0.2489 -2.1322 -0.4234
C -0.6653 -0.2396 -1.1063
H 2.9918 0.2611 0.8340
C 2.4869 2.0775 -2.5471
C 1.1744 2.5032 -0.7989
C -2.0759 1.3584 -2.1296
H 1.1964 3.8217 -2.6300
H -0.9767 -2.3393 3.0917
N -1.5146 1.1595 -3.3227
C 1.4072 -0.9889 0.1879
H -2.8728 2.0938 -2.0917
H 1.7906 -3.0419 0.6335
O 2.7051 1.1045 -1.6201
SMILES: O[C@H](c1ccco1)[C@H]1CCC[C@@H]2NCCc3cncnc3[C@@H]12